# Vibrations of CC(C)c1ncccc1CN, C9H14N2 (calculated, isolated molecules, harmonic)

Frequencies (harmonic, cm-1): 37, 96, 104, 152, 210, 229, 248, 258, 278, 293, 361, 394, 482, 501, 562, 591, 617, 724, 800, 810, 838, 858, 917, 932, 965, 978, 995, 1002, 1049, 1070, 1105, 1127, 1139, 1169, 1175, 1212, 1257, 1265, 1304, 1317, 1342, 1390, 1392, 1411, 1427, 1477, 1492, 1492, 1499, 1507, 1523, 1528, 1620, 1637, 1656, 2996, 3034, 3036, 3068, 3091, 3107, 3114, 3123, 3129, 3167, 3171, 3209, 3498, 3587
Zero-point energy: 575 kJ/mol
Entropy at 298.15 K (vibrations below 60 cm^-1 counted as 60): 430.0 J/(mol K)
Rotational constants (GHz): 1.303, 1.092, 0.708